Calculated isomers of C8H12N4O2 (gas phase, 298.15 K, from a machine-learned potential, ±0.6 kcal/mol):

isomer: relative enthalpy (kcal/mol)
C#C[C@@](C)(CN(C)C)Oc1nnno1: 118.1
NCc1ccc(NN)c(O)c1/C=N/O: 62.3
CNCOc1cccnc1N(N)C=O: 41.9
O=C(Nc1cn[nH]c1O)[C@@H]1CCCN1: 11.9
NCc1cc(NN)c(O)c(C(N)=O)c1: 9.8
COC(=O)Nc1ncc(C)nc1CN: 0.0